Calculated conformers (gas phase, atoms numbered as in the SMILES, hydrogens last, machine-learned potential, ±0.1 kcal/mol):

CO[C@H](/C=N\O)[Si@@](C)(CN)c1ncsc1O:

conformer: shape | energy above the lowest (kcal/mol)
1: C1-O2-C3-C4 -59°; O2-C3-C4-N5 -35°; C4-N5-O6-H22 179°; O2-C3-Si7-C8 -58°; C3-Si7-C9-N10 177°; hydrogen bond O16-H···N10 1.70 Å | 0.00
2: C1-O2-C3-C4 51°; O2-C3-C4-N5 140°; C4-N5-O6-H22 -176°; O2-C3-Si7-C8 -168°; C3-Si7-C9-N10 177°; hydrogen bond O16-H···N10 1.69 Å | 2.00
3: C1-O2-C3-C4 -60°; O2-C3-C4-N5 -34°; C4-N5-O6-H22 -179°; O2-C3-Si7-C8 59°; C3-Si7-C9-N10 57°; hydrogen bond O16-H···O2 1.71 Å | 2.26
4: C1-O2-C3-C4 -70°; O2-C3-C4-N5 150°; C4-N5-O6-H22 -178°; O2-C3-Si7-C8 179°; C3-Si7-C9-N10 -174°; hydrogen bond O16-H···O2 1.73 Å | 3.02
5: C1-O2-C3-C4 -149°; O2-C3-C4-N5 -59°; C4-N5-O6-H22 -179°; O2-C3-Si7-C8 132°; C3-Si7-C9-N10 72°; hydrogen bond O16-H···O2 1.74 Å | 4.41

CO[C@H](/C=N/OP(C)C)[P@](CF)c1nc(OC[N+](=O)[O-])ns1:

1: C1-O2-C3-C4 52°; O2-C3-C4-N5 -120°; C4-N5-O6-P7 173°; N5-O6-P7-C8 -52°; O2-C3-P10-C11 -66° | 0.00
2: C1-O2-C3-C4 -72°; O2-C3-C4-N5 133°; C4-N5-O6-P7 -178°; N5-O6-P7-C8 -52°; O2-C3-P10-C11 -74° | 0.41
3: C1-O2-C3-C4 -100°; O2-C3-C4-N5 -116°; C4-N5-O6-P7 -176°; N5-O6-P7-C8 89°; O2-C3-P10-C11 47° | 1.50
4: C1-O2-C3-C4 -158°; O2-C3-C4-N5 144°; C4-N5-O6-P7 -177°; N5-O6-P7-C8 -91°; O2-C3-P10-C11 176° | 2.44
5: C1-O2-C3-C4 53°; O2-C3-C4-N5 -123°; C4-N5-O6-P7 -178°; N5-O6-P7-C8 153°; O2-C3-P10-C11 -65° | 2.62

CO[C@H](/C=N\OP(C)C)[P@](CF)c1nc(OC[N+](=O)[O-])ns1:

1: C1-O2-C3-C4 -79°; O2-C3-C4-N5 140°; C4-N5-O6-P7 -169°; N5-O6-P7-C8 175°; O2-C3-P10-C11 -72° | 0.00
2: C1-O2-C3-C4 -78°; O2-C3-C4-N5 139°; C4-N5-O6-P7 -171°; N5-O6-P7-C8 -104°; O2-C3-P10-C11 -73° | 0.74
3: C1-O2-C3-C4 -89°; O2-C3-C4-N5 161°; C4-N5-O6-P7 176°; N5-O6-P7-C8 -51°; O2-C3-P10-C11 43° | 0.87
4: C1-O2-C3-C4 -71°; O2-C3-C4-N5 143°; C4-N5-O6-P7 -177°; N5-O6-P7-C8 174°; O2-C3-P10-C11 164° | 2.54
5: C1-O2-C3-C4 -54°; O2-C3-C4-N5 -47°; C4-N5-O6-P7 -173°; N5-O6-P7-C8 -52°; O2-C3-P10-C11 -60° | 3.71

CO[C@H](CB(O)O)Oc1cccc2cccnc12:

1: C1-O2-C3-C4 56°; O2-C3-C4-B5 176°; C3-C4-B5-O6 -138°; C4-B5-O6-H25 -177°; C4-B5-O7-H26 -2°; hydrogen bond O7-H···N17 2.01 Å | 0.00
2: C1-O2-C3-C4 -173°; O2-C3-C4-B5 -56°; C3-C4-B5-O6 117°; C4-B5-O6-H25 179°; C4-B5-O7-H26 0°; hydrogen bond O7-H···N17 1.88 Å | 1.14
3: C1-O2-C3-C4 -84°; O2-C3-C4-B5 -60°; C3-C4-B5-O6 143°; C4-B5-O6-H25 177°; C4-B5-O7-H26 4°; hydrogen bond O7-H···N17 2.17 Å | 2.92
4: C1-O2-C3-C4 -171°; O2-C3-C4-B5 60°; C3-C4-B5-O6 -107°; C4-B5-O6-H25 5°; C4-B5-O7-H26 -177° | 6.53

CO[C@H](C[C@@](C)(Sc1ccnnc1)[C@H](C)Cl)Nc1cccc(C)c1:

1: C1-O2-C3-C4 66°; O2-C3-C4-C5 141°; C3-C4-C5-C6 180°; C4-C5-S7-C8 -58°; C5-S7-C8-C9 -98° | 0.00
2: C1-O2-C3-C4 -176°; O2-C3-C4-C5 137°; C3-C4-C5-C6 -173°; C4-C5-S7-C8 -66°; C5-S7-C8-C9 79° | 0.86
3: C1-O2-C3-C4 69°; O2-C3-C4-C5 169°; C3-C4-C5-C6 -28°; C4-C5-S7-C8 -173°; C5-S7-C8-C9 -93° | 2.34
4: C1-O2-C3-C4 -83°; O2-C3-C4-C5 159°; C3-C4-C5-C6 -57°; C4-C5-S7-C8 76°; C5-S7-C8-C9 -31° | 3.54
5: C1-O2-C3-C4 67°; O2-C3-C4-C5 69°; C3-C4-C5-C6 -53°; C4-C5-S7-C8 -153°; C5-S7-C8-C9 -115° | 4.36